**Computed geometry and vibrations (isolated molecules, Å, at the energy minimum)**

**CSC(=O)/C=C\[C@H](O)c1ccc([N+](=O)[O-])cc1, C11H11NO4S**

Vibrational wavenumbers, cm⁻¹: 19, 24, 48, 57, 76, 98, 113, 118, 155, 179, 208, 260, 280, 292, 341, 370, 412, 417, 487, 489, 525, 533, 548, 591, 638, 670, 690, 713, 745, 760, 781, 808, 854, 864, 877, 902, 981, 984, 986, 997, 1004, 1028, 1035, 1069, 1104, 1127, 1135, 1195, 1227, 1232, 1251, 1324, 1332, 1352, 1357, 1386, 1422, 1441, 1447, 1468, 1477, 1537, 1584, 1653, 1656, 1662, 1694, 3011, 3067, 3161, 3169, 3170, 3176, 3184, 3224, 3235, 3237, 3740
Zero-point energy: 130.8 kcal/mol
Entropy at 298.15 K (vibrations below 60 cm^-1 counted as 60): 549.6 J/(mol K)
Rotational constants (GHz): 1.637, 0.135, 0.129

28
CSC(=O)/C=C\[C@H](O)c1ccc([N+](=O)[O-])cc1
C 1.98 -3.05 0.24
H -1.56 -1.52 -0.01
H 1.35 1.94 0.59
N 1.03 -5.31 0.13
C 0.55 -1.11 0.16
O 1.58 1.02 0.38
S -2.06 4.35 -0.79
H -2.16 4.86 1.55
C -0.90 3.10 -0.37
H -1.25 2.26 -2.36
C -0.82 2.03 -1.39
C 0.86 -3.85 0.14
O 2.16 -5.75 0.21
H -2.52 6.26 0.50
O -0.24 3.13 0.65
H 2.68 -1.02 0.34
C -1.87 5.40 0.65
C -0.27 0.83 -1.17
H -0.25 0.12 -1.98
H -0.84 5.72 0.74
H 2.96 -3.50 0.32
O 0.02 -5.99 0.04
C -0.56 -1.95 0.06
H -0.36 0.63 0.95
C -0.42 -3.33 0.05
C 0.34 0.38 0.15
H -1.27 -3.99 -0.03
C 1.82 -1.67 0.25

**CC[C@H]1C[C@H](F)CO1, C6H11FO**

Vibrational wavenumbers, cm⁻¹: 58, 100, 124, 191, 240, 358, 399, 445, 472, 624, 755, 776, 859, 876, 918, 954, 977, 997, 1058, 1062, 1107, 1145, 1154, 1176, 1208, 1262, 1277, 1306, 1330, 1350, 1363, 1375, 1406, 1418, 1434, 1472, 1483, 1506, 1513, 1517, 2985, 3033, 3042, 3046, 3059, 3077, 3099, 3114, 3115, 3133, 3137
Zero-point energy: 104.2 kcal/mol
Entropy at 298.15 K (vibrations below 60 cm^-1 counted as 60): 374.6 J/(mol K)
Rotational constants (GHz): 4.416, 1.240, 1.126

19
CC[C@H]1C[C@H](F)CO1
C 0.78 -0.60 1.78
C 1.00 -1.76 0.82
H 0.39 -1.89 -1.26
H -0.72 0.61 -2.16
H 1.65 -0.67 -0.91
H -1.27 -0.54 -0.03
O 0.19 0.46 1.04
H -1.14 2.55 0.18
C -0.29 -0.07 -0.20
H 0.13 -0.93 2.59
C -1.43 2.10 -0.77
C 0.74 -1.14 -0.54
H -2.42 1.66 -0.65
F 0.04 -2.75 1.06
H 1.72 -0.23 2.20
H -1.51 2.89 -1.52
C -0.42 1.05 -1.20
H 0.56 1.50 -1.34
H 1.97 -2.24 0.92

**CC[C@H]1C[C@@H](F)CO1, C6H11FO**

Vibrational wavenumbers, cm⁻¹: 38, 111, 183, 202, 247, 363, 401, 456, 467, 617, 760, 777, 850, 860, 926, 960, 986, 1021, 1030, 1091, 1097, 1136, 1152, 1175, 1234, 1261, 1288, 1312, 1322, 1345, 1357, 1390, 1404, 1418, 1430, 1481, 1485, 1499, 1506, 1516, 2959, 2990, 3036, 3042, 3076, 3080, 3102, 3114, 3134, 3135, 3140
Zero-point energy: 104.3 kcal/mol
Entropy at 298.15 K (vibrations below 60 cm^-1 counted as 60): 369.7 J/(mol K)
Rotational constants (GHz): 4.464, 1.235, 1.122

19
CC[C@H]1C[C@@H](F)CO1
H -1.44 1.57 1.42
H -0.64 -2.86 -2.06
C 0.31 -1.38 -0.79
H 0.77 2.31 1.93
H 0.85 -0.89 -1.60
O -0.87 0.65 -0.35
H -0.58 -0.80 1.07
C -0.92 -2.10 -1.33
H -1.59 -1.40 -1.81
F 1.30 2.72 0.05
H 1.53 0.04 1.73
H 1.00 -2.10 -0.33
C 0.64 1.88 0.94
C -0.03 -0.34 0.24
C 1.16 0.45 0.79
H 1.98 0.46 0.07
H -1.46 -2.60 -0.53
H -1.19 2.64 0.02
C -0.82 1.76 0.53